A relaxed molecule: calculated positions (bohr); atoms in the order of the SMILES, hydrogens last

**O=C(O)c1ccc(C2CC2)s1**

atom x y z
O1 -3.814 -6.177 3.341
C2 -3.822 -3.918 3.661
O3 -5.277 -2.779 5.422
C4 -2.303 -2.113 2.233
C5 -2.209 0.469 2.451
C6 -0.500 1.574 0.724
C7 0.684 -0.184 -0.782
C8 2.578 0.230 -2.781
C9 4.483 2.329 -2.477
C10 2.417 2.579 -4.389
S11 -0.302 -3.188 -0.082
H12 -6.189 -4.123 6.249
H13 -3.334 1.500 3.804
H14 -0.155 3.582 0.593
H15 3.234 -1.463 -3.715
H16 4.348 3.435 -0.767
H17 6.379 1.983 -3.143
H18 2.901 2.405 -6.362
H19 0.880 3.857 -3.978

Double bond: O1=C2
Aromatic bonds: C4:C5, C4:S11, C5:C6, C6:C7, C7:S11

Angles: O1–C2–O3 123°, O1–C2–C4 125°, O3–C2–C4 112°, C2–C4–C5 129°, C2–C4–S11 120°, C5–C4–S11 112°, C4–C5–C6 112°, C5–C6–C7 113°, C6–C7–C8 129°, C6–C7–S11 111°, C8–C7–S11 120°, C7–C8–C9 119°, C7–C8–C10 119°, C9–C8–C10 59°, C8–C9–C10 60°, C8–C10–C9 60°, C4–S11–C7 92°